Bond lengths and angles, calculated (gas phase, atoms numbered as in the SMILES, hydrogens last)

CN(C)[C@@H]1CCC[C@H]1P(C)C

{"bond": "C1-N2", "length_angstrom": 1.455}
{"bond": "N2-C3", "length_angstrom": 1.455}
{"bond": "N2-C4", "length_angstrom": 1.461}
{"bond": "C4-C5", "length_angstrom": 1.533}
{"bond": "C5-C6", "length_angstrom": 1.522}
{"bond": "C6-C7", "length_angstrom": 1.526}
{"bond": "C7-C8", "length_angstrom": 1.544}
{"bond": "C8-P9", "length_angstrom": 1.855}
{"bond": "P9-C10", "length_angstrom": 1.837}
{"bond": "P9-C11", "length_angstrom": 1.839}
{"bond": "C8-C4", "length_angstrom": 1.556}
{"bond": "C1-H12", "length_angstrom": 1.101}
{"bond": "C1-H13", "length_angstrom": 1.089}
{"bond": "C1-H14", "length_angstrom": 1.087}
{"bond": "C3-H15", "length_angstrom": 1.087}
{"bond": "C3-H16", "length_angstrom": 1.102}
{"bond": "C3-H17", "length_angstrom": 1.089}
{"bond": "C4-H18", "length_angstrom": 1.108}
{"bond": "C5-H19", "length_angstrom": 1.093}
{"bond": "C5-H20", "length_angstrom": 1.089}
{"bond": "C6-H21", "length_angstrom": 1.089}
{"bond": "C6-H22", "length_angstrom": 1.092}
{"bond": "C7-H23", "length_angstrom": 1.092}
{"bond": "C7-H24", "length_angstrom": 1.090}
{"bond": "C8-H25", "length_angstrom": 1.093}
{"bond": "C10-H26", "length_angstrom": 1.090}
{"bond": "C10-H27", "length_angstrom": 1.090}
{"bond": "C10-H28", "length_angstrom": 1.091}
{"bond": "C11-H29", "length_angstrom": 1.090}
{"bond": "C11-H30", "length_angstrom": 1.091}
{"bond": "C11-H31", "length_angstrom": 1.090}

{"angle": "C1-N2-C3", "value_degrees": 108.5}
{"angle": "C1-N2-C4", "value_degrees": 111.4}
{"angle": "C3-N2-C4", "value_degrees": 110.7}
{"angle": "N2-C4-C5", "value_degrees": 112.3}
{"angle": "N2-C4-C8", "value_degrees": 112.5}
{"angle": "C5-C4-C8", "value_degrees": 104.9}
{"angle": "C4-C5-C6", "value_degrees": 104.3}
{"angle": "C5-C6-C7", "value_degrees": 102.6}
{"angle": "C6-C7-C8", "value_degrees": 104.8}
{"angle": "C7-C8-P9", "value_degrees": 116.9}
{"angle": "C7-C8-C4", "value_degrees": 105.9}
{"angle": "P9-C8-C4", "value_degrees": 111.3}
{"angle": "C8-P9-C10", "value_degrees": 100.6}
{"angle": "C8-P9-C11", "value_degrees": 102.3}

C#CC/C=C/O[C@@H](C=C)C(C)C

{"bond": "C1#C2", "length_angstrom": 1.205}
{"bond": "C2-C3", "length_angstrom": 1.466}
{"bond": "C3-C4", "length_angstrom": 1.504}
{"bond": "C4=C5", "length_angstrom": 1.333}
{"bond": "C5-O6", "length_angstrom": 1.356}
{"bond": "O6-C7", "length_angstrom": 1.423}
{"bond": "C7-C8", "length_angstrom": 1.501}
{"bond": "C8=C9", "length_angstrom": 1.330}
{"bond": "C7-C10", "length_angstrom": 1.533}
{"bond": "C10-C11", "length_angstrom": 1.523}
{"bond": "C10-C12", "length_angstrom": 1.523}
{"bond": "C1-H13", "length_angstrom": 1.061}
{"bond": "C3-H14", "length_angstrom": 1.091}
{"bond": "C3-H15", "length_angstrom": 1.092}
{"bond": "C4-H16", "length_angstrom": 1.080}
{"bond": "C5-H17", "length_angstrom": 1.083}
{"bond": "C7-H18", "length_angstrom": 1.097}
{"bond": "C8-H19", "length_angstrom": 1.085}
{"bond": "C9-H20", "length_angstrom": 1.080}
{"bond": "C9-H21", "length_angstrom": 1.081}
{"bond": "C10-H22", "length_angstrom": 1.094}
{"bond": "C11-H23", "length_angstrom": 1.089}
{"bond": "C11-H24", "length_angstrom": 1.090}
{"bond": "C11-H25", "length_angstrom": 1.089}
{"bond": "C12-H26", "length_angstrom": 1.090}
{"bond": "C12-H27", "length_angstrom": 1.089}
{"bond": "C12-H28", "length_angstrom": 1.089}

{"angle": "C1-C2-C3", "value_degrees": 179.0}
{"angle": "C2-C3-C4", "value_degrees": 112.4}
{"angle": "C3-C4-C5", "value_degrees": 120.9}
{"angle": "C4-C5-O6", "value_degrees": 128.5}
{"angle": "C5-O6-C7", "value_degrees": 117.8}
{"angle": "O6-C7-C8", "value_degrees": 112.5}
{"angle": "O6-C7-C10", "value_degrees": 107.3}
{"angle": "C8-C7-C10", "value_degrees": 112.0}
{"angle": "C7-C8-C9", "value_degrees": 125.3}
{"angle": "C7-C10-C11", "value_degrees": 112.0}
{"angle": "C7-C10-C12", "value_degrees": 110.5}
{"angle": "C11-C10-C12", "value_degrees": 111.1}

N#CCC[C@@H](Cl)[C@H]1CO1

{"bond": "N1#C2", "length_angstrom": 1.156}
{"bond": "C2-C3", "length_angstrom": 1.463}
{"bond": "C3-C4", "length_angstrom": 1.529}
{"bond": "C4-C5", "length_angstrom": 1.515}
{"bond": "C5-Cl6", "length_angstrom": 1.797}
{"bond": "C5-C7", "length_angstrom": 1.506}
{"bond": "C7-C8", "length_angstrom": 1.459}
{"bond": "C8-O9", "length_angstrom": 1.434}
{"bond": "O9-C7", "length_angstrom": 1.425}
{"bond": "C3-H10", "length_angstrom": 1.089}
{"bond": "C3-H11", "length_angstrom": 1.090}
{"bond": "C4-H12", "length_angstrom": 1.089}
{"bond": "C4-H13", "length_angstrom": 1.091}
{"bond": "C5-H14", "length_angstrom": 1.090}
{"bond": "C7-H15", "length_angstrom": 1.084}
{"bond": "C8-H16", "length_angstrom": 1.082}
{"bond": "C8-H17", "length_angstrom": 1.081}

{"angle": "N1-C2-C3", "value_degrees": 177.9}
{"angle": "C2-C3-C4", "value_degrees": 111.8}
{"angle": "C3-C4-C5", "value_degrees": 112.8}
{"angle": "C4-C5-Cl6", "value_degrees": 110.3}
{"angle": "C4-C5-C7", "value_degrees": 114.9}
{"angle": "Cl6-C5-C7", "value_degrees": 107.1}
{"angle": "C5-C7-C8", "value_degrees": 123.1}
{"angle": "C5-C7-O9", "value_degrees": 115.8}
{"angle": "C8-C7-O9", "value_degrees": 59.7}
{"angle": "C7-C8-O9", "value_degrees": 59.0}
{"angle": "C8-O9-C7", "value_degrees": 61.4}

C=C[C@@H]([SiH3])OC/C=C/C1CCC1

{"bond": "C1=C2", "length_angstrom": 1.333}
{"bond": "C2-C3", "length_angstrom": 1.499}
{"bond": "C3-Si4", "length_angstrom": 1.894}
{"bond": "C3-O5", "length_angstrom": 1.420}
{"bond": "O5-C6", "length_angstrom": 1.425}
{"bond": "C6-C7", "length_angstrom": 1.489}
{"bond": "C7=C8", "length_angstrom": 1.334}
{"bond": "C8-C9", "length_angstrom": 1.485}
{"bond": "C9-C10", "length_angstrom": 1.551}
{"bond": "C10-C11", "length_angstrom": 1.543}
{"bond": "C11-C12", "length_angstrom": 1.543}
{"bond": "C12-C9", "length_angstrom": 1.551}
{"bond": "C1-H13", "length_angstrom": 1.080}
{"bond": "C1-H14", "length_angstrom": 1.082}
{"bond": "C2-H15", "length_angstrom": 1.085}
{"bond": "C3-H16", "length_angstrom": 1.100}
{"bond": "Si4-H17", "length_angstrom": 1.478}
{"bond": "Si4-H18", "length_angstrom": 1.473}
{"bond": "Si4-H19", "length_angstrom": 1.475}
{"bond": "C6-H20", "length_angstrom": 1.097}
{"bond": "C6-H21", "length_angstrom": 1.093}
{"bond": "C7-H22", "length_angstrom": 1.085}
{"bond": "C8-H23", "length_angstrom": 1.088}
{"bond": "C9-H24", "length_angstrom": 1.091}
{"bond": "C10-H25", "length_angstrom": 1.091}
{"bond": "C10-H26", "length_angstrom": 1.088}
{"bond": "C11-H27", "length_angstrom": 1.087}
{"bond": "C11-H28", "length_angstrom": 1.089}
{"bond": "C12-H29", "length_angstrom": 1.091}
{"bond": "C12-H30", "length_angstrom": 1.088}

{"angle": "C1-C2-C3", "value_degrees": 124.5}
{"angle": "C2-C3-Si4", "value_degrees": 111.0}
{"angle": "C2-C3-O5", "value_degrees": 113.5}
{"angle": "Si4-C3-O5", "value_degrees": 105.3}
{"angle": "C3-O5-C6", "value_degrees": 112.7}
{"angle": "O5-C6-C7", "value_degrees": 108.3}
{"angle": "C6-C7-C8", "value_degrees": 123.5}
{"angle": "C7-C8-C9", "value_degrees": 125.0}
{"angle": "C8-C9-C10", "value_degrees": 119.0}
{"angle": "C8-C9-C12", "value_degrees": 118.7}
{"angle": "C10-C9-C12", "value_degrees": 87.3}
{"angle": "C9-C10-C11", "value_degrees": 88.4}
{"angle": "C10-C11-C12", "value_degrees": 87.9}
{"angle": "C11-C12-C9", "value_degrees": 88.4}

NCc1ccsc1OCc1nnnn1C(F)F

{"bond": "N1-C2", "length_angstrom": 1.464}
{"bond": "C2-C3", "length_angstrom": 1.498}
{"bond": "C3:C4", "length_angstrom": 1.429}
{"bond": "C4:C5", "length_angstrom": 1.360}
{"bond": "C5:S6", "length_angstrom": 1.720}
{"bond": "S6:C7", "length_angstrom": 1.736}
{"bond": "C7-O8", "length_angstrom": 1.368}
{"bond": "O8-C9", "length_angstrom": 1.410}
{"bond": "C9-C10", "length_angstrom": 1.499}
{"bond": "C10:N11", "length_angstrom": 1.310}
{"bond": "N11:N12", "length_angstrom": 1.365}
{"bond": "N12:N13", "length_angstrom": 1.280}
{"bond": "N13:N14", "length_angstrom": 1.354}
{"bond": "N14-C15", "length_angstrom": 1.426}
{"bond": "C15-F16", "length_angstrom": 1.342}
{"bond": "C15-F17", "length_angstrom": 1.345}
{"bond": "C7:C3", "length_angstrom": 1.361}
{"bond": "N14:C10", "length_angstrom": 1.351}
{"bond": "N1-H18", "length_angstrom": 1.013}
{"bond": "N1-H19", "length_angstrom": 1.011}
{"bond": "C2-H20", "length_angstrom": 1.092}
{"bond": "C2-H21", "length_angstrom": 1.092}
{"bond": "C4-H22", "length_angstrom": 1.079}
{"bond": "C5-H23", "length_angstrom": 1.076}
{"bond": "C9-H24", "length_angstrom": 1.093}
{"bond": "C9-H25", "length_angstrom": 1.088}
{"bond": "C15-H26", "length_angstrom": 1.085}

{"angle": "N1-C2-C3", "value_degrees": 109.7}
{"angle": "C2-C3-C4", "value_degrees": 124.3}
{"angle": "C2-C3-C7", "value_degrees": 124.8}
{"angle": "C4-C3-C7", "value_degrees": 110.8}
{"angle": "C3-C4-C5", "value_degrees": 113.5}
{"angle": "C4-C5-S6", "value_degrees": 112.0}
{"angle": "C5-S6-C7", "value_degrees": 90.6}
{"angle": "S6-C7-O8", "value_degrees": 121.4}
{"angle": "S6-C7-C3", "value_degrees": 113.0}
{"angle": "O8-C7-C3", "value_degrees": 125.5}
{"angle": "C7-O8-C9", "value_degrees": 114.5}
{"angle": "O8-C9-C10", "value_degrees": 111.8}
{"angle": "C9-C10-N11", "value_degrees": 127.3}
{"angle": "C9-C10-N14", "value_degrees": 124.9}

O=C(c1ccnnc1)[C@@H]1CC[C@@H]2NCSC[C@@H]21

{"bond": "O1=C2", "length_angstrom": 1.213}
{"bond": "C2-C3", "length_angstrom": 1.503}
{"bond": "C3:C4", "length_angstrom": 1.382}
{"bond": "C4:C5", "length_angstrom": 1.390}
{"bond": "C5:N6", "length_angstrom": 1.333}
{"bond": "N6:N7", "length_angstrom": 1.330}
{"bond": "N7:C8", "length_angstrom": 1.332}
{"bond": "C2-C9", "length_angstrom": 1.509}
{"bond": "C9-C10", "length_angstrom": 1.538}
{"bond": "C10-C11", "length_angstrom": 1.541}
{"bond": "C11-C12", "length_angstrom": 1.534}
{"bond": "C12-N13", "length_angstrom": 1.456}
{"bond": "N13-C14", "length_angstrom": 1.441}
{"bond": "C14-S15", "length_angstrom": 1.824}
{"bond": "S15-C16", "length_angstrom": 1.808}
{"bond": "C16-C17", "length_angstrom": 1.526}
{"bond": "C8:C3", "length_angstrom": 1.396}
{"bond": "C17-C9", "length_angstrom": 1.547}
{"bond": "C17-C12", "length_angstrom": 1.544}
{"bond": "C4-H18", "length_angstrom": 1.080}
{"bond": "C5-H19", "length_angstrom": 1.081}
{"bond": "C8-H20", "length_angstrom": 1.081}
{"bond": "C9-H21", "length_angstrom": 1.093}
{"bond": "C10-H22", "length_angstrom": 1.087}
{"bond": "C10-H23", "length_angstrom": 1.088}
{"bond": "C11-H24", "length_angstrom": 1.087}
{"bond": "C11-H25", "length_angstrom": 1.089}
{"bond": "C12-H26", "length_angstrom": 1.093}
{"bond": "N13-H27", "length_angstrom": 1.011}
{"bond": "C14-H28", "length_angstrom": 1.089}
{"bond": "C14-H29", "length_angstrom": 1.087}
{"bond": "C16-H30", "length_angstrom": 1.092}
{"bond": "C16-H31", "length_angstrom": 1.090}
{"bond": "C17-H32", "length_angstrom": 1.091}

{"angle": "O1-C2-C3", "value_degrees": 118.9}
{"angle": "O1-C2-C9", "value_degrees": 122.5}
{"angle": "C3-C2-C9", "value_degrees": 118.5}
{"angle": "C2-C3-C4", "value_degrees": 119.5}
{"angle": "C2-C3-C8", "value_degrees": 124.2}
{"angle": "C4-C3-C8", "value_degrees": 116.3}
{"angle": "C3-C4-C5", "value_degrees": 117.3}
{"angle": "C4-C5-N6", "value_degrees": 123.7}
{"angle": "C5-N6-N7", "value_degrees": 119.3}
{"angle": "N6-N7-C8", "value_degrees": 119.4}
{"angle": "N7-C8-C3", "value_degrees": 124.0}
{"angle": "C2-C9-C10", "value_degrees": 114.1}
{"angle": "C2-C9-C17", "value_degrees": 112.6}
{"angle": "C10-C9-C17", "value_degrees": 104.7}